Relaxed molecules, calculated positions (Å). Atoms in the order of the SMILES, hydrogens last

atom x y z
C1 0.415 -0.968 2.541
C2 -0.149 -1.267 1.519
C3 -0.812 -1.572 0.260
S4 0.285 -1.390 -1.178
C5 0.852 0.288 -0.927
C6 -0.209 1.352 -1.066
O7 -1.396 1.179 -1.115
O8 0.356 2.575 -1.098
H9 0.901 -0.725 3.452
H10 -1.683 -0.935 0.120
H11 -1.133 -2.612 0.237
H12 1.304 0.392 0.061
H13 1.637 0.473 -1.659
H14 -0.370 3.210 -1.151

Bonds of each atom but hydrogen, with their lengths:
C1: C2 1.205, H9 1.061
C2: C1 1.205, C3 1.455
C3: C2 1.455, S4 1.818, H10 1.088, H11 1.089
S4: C3 1.818, C5 1.789
C5: S4 1.789, C6 1.509, H12 1.091, H13 1.089
C6: C5 1.509, O7 1.201, O8 1.348
O7: C6 1.201
O8: C6 1.348, H14 0.966

Double bond: C6=O7
Triple bond: C1#C2

SMILES: C#CCSCC(=O)O


atom x y z
C1 -0.357 0.784 3.329
O2 -0.182 0.382 1.990
C3 0.218 -0.961 1.906
C4 0.390 -1.369 0.483
C5 0.191 -0.566 -0.568
C6 0.373 -1.008 -1.938
C7 0.181 -0.236 -3.025
Si8 -0.353 1.546 -2.983
H9 -1.129 0.185 3.823
H10 -0.663 1.825 3.316
H11 0.575 0.688 3.894
H12 -0.528 -1.610 2.389
H13 1.163 -1.111 2.449
H14 0.700 -2.397 0.324
H15 -0.119 0.457 -0.387
H16 0.688 -2.041 -2.064
H17 0.354 -0.695 -3.992
H18 -0.423 2.052 -4.368
H19 0.603 2.378 -2.223
H20 -1.683 1.697 -2.357

Bonds of each atom but hydrogen, with their lengths:
C1: O2 1.409, H9 1.095, H10 1.085, H11 1.094
O2: C1 1.409, C3 1.404
C3: O2 1.404, C4 1.490, H12 1.100, H13 1.100
C4: C3 1.490, C5 1.338, H14 1.085
C5: C4 1.338, C6 1.451, H15 1.084
C6: C5 1.451, C7 1.347, H16 1.087
C7: C6 1.347, Si8 1.861, H17 1.084
Si8: C7 1.861, H18 1.476, H19 1.478, H20 1.478

Double bonds: C4=C5, C6=C7

SMILES: COC/C=C/C=C\[SiH3]


atom x y z
C1 0.018 2.210 0.156
O2 -0.891 1.125 0.285
C3 -0.508 0.221 1.293
O4 0.665 -0.471 1.007
C5 0.522 -1.605 0.156
C6 0.369 -1.278 -1.316
O7 -0.922 -0.838 -1.674
H8 1.024 1.854 -0.062
H9 0.034 2.800 1.074
H10 -0.340 2.825 -0.663
H11 -0.318 0.767 2.219
H12 -1.351 -0.463 1.406
H13 1.436 -2.180 0.301
H14 -0.330 -2.206 0.485
H15 0.549 -2.192 -1.882
H16 1.135 -0.550 -1.601
H17 -1.089 -0.021 -1.185

Bonds of each atom but hydrogen, with their lengths:
C1: O2 1.421, H8 1.089, H9 1.091, H10 1.085
O2: C1 1.421, C3 1.407
C3: O2 1.407, O4 1.392, H11 1.092, H12 1.091
O4: C3 1.392, C5 1.425
C5: O4 1.425, C6 1.516, H13 1.090, H14 1.093
C6: C5 1.516, O7 1.410, H15 1.090, H16 1.095
O7: C6 1.410, H17 0.967

SMILES: COCOCCO


atom x y z
C1 0.266 1.356 -3.514
S2 0.244 -0.294 -2.811
O3 1.651 -0.794 -2.915
C4 0.163 0.198 -1.008
N5 -0.866 1.162 -0.818
O6 1.435 0.695 -0.711
C7 -0.143 -1.101 -0.256
C8 -0.245 -0.881 1.227
C9 -1.484 -0.793 1.856
C10 -1.538 -0.548 3.224
N11 -0.459 -0.388 3.990
C12 0.727 -0.478 3.382
C13 0.886 -0.719 2.024
H14 0.522 1.224 -4.563
H15 -0.719 1.805 -3.421
H16 1.034 1.940 -3.012
H17 -1.153 1.184 0.153
H18 -0.526 2.084 -1.056
H19 2.051 0.188 -1.276
H20 0.655 -1.807 -0.486
H21 -1.080 -1.509 -0.636
H22 -2.398 -0.922 1.292
H23 -2.495 -0.481 3.726
H24 1.596 -0.349 4.015
H25 1.876 -0.770 1.592

Bonds of each atom but hydrogen, with their lengths:
C1: S2 1.794, H14 1.088, H15 1.086, H16 1.088
S2: C1 1.794, O3 1.497, C4 1.871
O3: S2 1.497
C4: S2 1.871, N5 1.423, O6 1.398, C7 1.532
N5: C4 1.423, H17 1.013, H18 1.011
O6: C4 1.398, H19 0.978
C7: C4 1.532, C8 1.503, H20 1.090, H21 1.090
C8: C7 1.503, C9 1.392, C13 1.393
C9: C8 1.392, C10 1.391, H22 1.082
C10: C9 1.391, N11 1.333, H23 1.083
N11: C10 1.333, C12 1.336
C12: N11 1.336, C13 1.388, H24 1.083
C13: C8 1.393, C12 1.388, H25 1.081

Double bond: S2=O3
Aromatic bonds: C8:C9, C8:C13, C9:C10, C10:N11, N11:C12, C12:C13

SMILES: C[S@@](=O)[C@](N)(O)Cc1ccncc1


atom x y z
O1 1.316 2.651 -2.007
C2 0.931 2.060 -0.840
C3 1.030 2.828 0.319
C4 0.659 2.268 1.531
C5 0.189 0.960 1.594
C6 0.081 0.191 0.434
C7 -0.436 -1.177 0.541
C8 -0.703 -2.011 -0.468
C9 -1.219 -3.386 -0.252
Cl10 -2.841 -3.581 -1.003
C11 0.466 0.755 -0.787
H12 1.196 2.028 -2.727
H13 1.397 3.841 0.249
H14 0.737 2.854 2.436
H15 -0.101 0.531 2.543
H16 -0.622 -1.521 1.554
H17 -0.563 -1.711 -1.500
H18 -0.592 -4.140 -0.720
H19 -1.332 -3.612 0.804
H20 0.409 0.178 -1.701

Bonds of each atom but hydrogen, with their lengths:
O1: C2 1.364, H12 0.960
C2: O1 1.364, C3 1.394, C11 1.386
C3: C2 1.394, C4 1.386, H13 1.080
C4: C3 1.386, C5 1.391, H14 1.081
C5: C4 1.391, C6 1.396, H15 1.081
C6: C5 1.396, C7 1.466, C11 1.399
C7: C6 1.466, C8 1.336, H16 1.086
C8: C7 1.336, C9 1.484, H17 1.084
C9: C8 1.484, Cl10 1.798, H18 1.087, H19 1.086
Cl10: C9 1.798
C11: C2 1.386, C6 1.399, H20 1.082

Double bond: C7=C8
Aromatic bonds: C2:C3, C2:C11, C3:C4, C4:C5, C5:C6, C6:C11

SMILES: Oc1cccc(/C=C/CCl)c1


atom x y z
C1 1.796 -0.662 -1.641
C2 0.648 -0.358 -0.796
C3 -0.301 -0.104 -0.091
C4 -1.440 0.178 0.715
C5 -1.342 0.865 1.856
Br6 -2.839 1.240 2.924
H7 2.683 -0.144 -1.283
H8 2.001 -1.731 -1.640
H9 1.611 -0.352 -2.668
H10 -2.404 -0.183 0.381
H11 -0.413 1.251 2.245

Bonds of each atom but hydrogen, with their lengths:
C1: C2 1.458, H7 1.088, H8 1.088, H9 1.089
C2: C1 1.458, C3 1.209
C3: C2 1.209, C4 1.424
C4: C3 1.424, C5 1.335, H10 1.082
C5: C4 1.335, Br6 1.877, H11 1.079
Br6: C5 1.877

Double bond: C4=C5
Triple bond: C2#C3

SMILES: CC#C/C=C/Br